Computed conformers of C=C(C)C(=O)/C=C/[C@H](O)C(C)(C)C (gas phase, atoms numbered as in the SMILES, hydrogens last, ±0.4 kJ/mol):

conformer: shape, energy above the lowest (kJ/mol)
1: C1-C2-C4-O5 -168°; C2-C4-C6-C7 -167°; C6-C7-C8-O9 14°; C7-C8-O9-H22 60°; C7-C8-C10-C11 66°, 0.00
2: C1-C2-C4-O5 170°; C2-C4-C6-C7 168°; C6-C7-C8-O9 -5°; C7-C8-O9-H22 -63°; C7-C8-C10-C11 -58°, 2.99
3: C1-C2-C4-O5 -148°; C2-C4-C6-C7 29°; C6-C7-C8-O9 -121°; C7-C8-O9-H22 55°; C7-C8-C10-C11 179°, 4.53
4: C1-C2-C4-O5 149°; C2-C4-C6-C7 -31°; C6-C7-C8-O9 -124°; C7-C8-O9-H22 59°; C7-C8-C10-C11 -180°, 5.72
5: C1-C2-C4-O5 -166°; C2-C4-C6-C7 -167°; C6-C7-C8-O9 -117°; C7-C8-O9-H22 -55°; C7-C8-C10-C11 -175°, 6.97